**Conformers (computed, isolated molecules, atoms numbered as in the SMILES, hydrogens last, ±0.4 kJ/mol)**

**CC(C)N1C[C@H](S(C)(=O)=O)CC1=O**

| conformer | shape | energy above the lowest (kJ/mol) |
| --- | --- | --- |
| 1 | C1-C2-N4-C5 -48°; C5-C6-S7-C8 -62° | 0.0 |
| 2 | C1-C2-N4-C5 -54°; C5-C6-S7-C8 177° | 1.6 |

**C[C@H]([C@H]1[C@H](F)[C@]1(S)[Si](C)(C)C)[C@@]1(Cl)CCCCCN1**

| conformer | shape | energy above the lowest (kJ/mol) |
| --- | --- | --- |
| 1 | C1-C2-C3-C4 66°; C4-C6-S7-H26 -83°; C4-C6-Si8-C9 -49°; C1-C2-C12-Cl13 -65° | 0.0 |
| 2 | C1-C2-C3-C4 64°; C4-C6-S7-H26 150°; C4-C6-Si8-C9 -52°; C1-C2-C12-Cl13 67° | 1.3 |
| 3 | C1-C2-C3-C4 70°; C4-C6-S7-H26 162°; C4-C6-Si8-C9 -50°; C1-C2-C12-Cl13 -57° | 1.3 |
| 4 | C1-C2-C3-C4 61°; C4-C6-S7-H26 141°; C4-C6-Si8-C9 -55°; C1-C2-C12-Cl13 -178° | 1.3 |
| 5 | C1-C2-C3-C4 61°; C4-C6-S7-H26 141°; C4-C6-Si8-C9 -173°; C1-C2-C12-Cl13 -178° | 7.2 |

**C[C@H]([C@H]1[C@H](F)[C@@]1(S)[Si](C)(C)C)[C@]1(Cl)CCCCCN1**

| conformer | shape | energy above the lowest (kJ/mol) |
| --- | --- | --- |
| 1 | C1-C2-C3-C4 73°; C4-C6-S7-H26 -156°; C4-C6-Si8-C9 51°; C1-C2-C12-Cl13 54° | 0.0 |
| 2 | C1-C2-C3-C4 67°; C4-C6-S7-H26 14°; C4-C6-Si8-C9 -66°; C1-C2-C12-Cl13 -70° | 5.4 |
| 3 | C1-C2-C3-C4 67°; C4-C6-S7-H26 -149°; C4-C6-Si8-C9 -180°; C1-C2-C12-Cl13 173° | 10.6 |
| 4 | C1-C2-C3-C4 69°; C4-C6-S7-H26 -156°; C4-C6-Si8-C9 51°; C1-C2-C12-Cl13 -65° | 25.5 |
| 5 | C1-C2-C3-C4 69°; C4-C6-S7-H26 -150°; C4-C6-Si8-C9 56°; C1-C2-C12-Cl13 172° | 27.9 |

**C[C@H]([C@H]1[C@H](F)[C@@]1(S)[Si](C)(C)C)[C@@]1(Cl)CCCCCN1**

| conformer | shape | energy above the lowest (kJ/mol) |
| --- | --- | --- |
| 1 | C1-C2-C3-C4 70°; C4-C6-S7-H26 22°; C4-C6-Si8-C9 52°; C1-C2-C12-Cl13 -167° | 0.0 |
| 2 | C1-C2-C3-C4 68°; C4-C6-S7-H26 -153°; C4-C6-Si8-C9 175°; C1-C2-C12-Cl13 56° | 13.2 |
| 3 | C1-C2-C3-C4 76°; C4-C6-S7-H26 -156°; C4-C6-Si8-C9 173°; C1-C2-C12-Cl13 -67° | 15.7 |
| 4 | C1-C2-C3-C4 66°; C4-C6-S7-H26 27°; C4-C6-Si8-C9 178°; C1-C2-C12-Cl13 178° | 16.7 |
| 5 | C1-C2-C3-C4 74°; C4-C6-S7-H26 -159°; C4-C6-Si8-C9 174°; C1-C2-C12-Cl13 -69° | 20.4 |

**C[C@H]([C@H]1[C@@H](F)[C@]1(S)[Si](C)(C)C)[C@]1(Cl)CCCCCN1**

| conformer | shape | energy above the lowest (kJ/mol) |
| --- | --- | --- |
| 1 | C1-C2-C3-C4 67°; C4-C6-S7-H26 162°; C4-C6-Si8-C9 -44°; C1-C2-C12-Cl13 -66° | 0.0 |
| 2 | C1-C2-C3-C4 64°; C4-C6-S7-H26 147°; C4-C6-Si8-C9 -46°; C1-C2-C12-Cl13 170° | 2.0 |
| 3 | C1-C2-C3-C4 66°; C4-C6-S7-H26 -44°; C4-C6-Si8-C9 -165°; C1-C2-C12-Cl13 170° | 4.3 |
| 4 | C1-C2-C3-C4 68°; C4-C6-S7-H26 5°; C4-C6-Si8-C9 -44°; C1-C2-C12-Cl13 62° | 7.2 |
| 5 | C1-C2-C3-C4 68°; C4-C6-S7-H26 168°; C4-C6-Si8-C9 -40°; C1-C2-C12-Cl13 66° | 9.3 |

**O=C1[C@H]([N+](=O)[O-])CC[C@H]1C(F)(F)F**

| conformer | shape | energy above the lowest (kJ/mol) |
| --- | --- | --- |
| 1 | C2-C3-N4-O5 -37°; C8-C9-C10-F11 -60° | 0.0 |
| 2 | C2-C3-N4-O5 -69°; C8-C9-C10-F11 -55° | 0.4 |

19
O=C1[C@H]([N+](=O)[O-])CC[C@H]1C(F)(F)F conformer 1, 0.0 kJ/mol
O -0.4885 -1.9340 -1.3441
C -0.1812 -0.9517 -0.7325
C 0.1791 0.3985 -1.3772
N 1.5965 0.3121 -1.8457
O 2.3679 -0.3185 -1.1315
O 1.8941 0.8977 -2.8684
C 0.0759 1.4008 -0.2347
C 0.4310 0.6085 1.0349
C -0.0998 -0.8096 0.7933
C -1.4618 -1.0262 1.4138
F -1.4189 -0.8479 2.7380
F -1.9320 -2.2468 1.1874
F -2.3595 -0.1495 0.9281
H -0.4215 0.6172 -2.2524
H 0.7107 2.2703 -0.3876
H -0.9577 1.7406 -0.1903
H 1.5092 0.5650 1.1604
H 0.0039 1.0619 1.9254
H 0.5527 -1.5883 1.1831

19
O=C1[C@H]([N+](=O)[O-])CC[C@H]1C(F)(F)F conformer 2, 0.4 kJ/mol
O -0.6105 1.2284 -1.7936
C -0.2343 0.5933 -0.8530
C 1.1423 0.7266 -0.1801
N 2.1796 0.9697 -1.2194
O 2.4289 0.0416 -1.9733
O 2.6872 2.0767 -1.2571
C 1.3115 -0.5705 0.5904
C -0.1121 -0.8694 1.0775
C -0.9984 -0.5139 -0.1177
C -2.3963 -0.0935 0.2613
F -2.9801 -1.0301 1.0192
F -2.3817 1.0404 0.9762
F -3.1680 0.1062 -0.8003
H 1.1387 1.6065 0.4608
H 1.6496 -1.3428 -0.0997
H 2.0272 -0.4869 1.4033
H -0.2339 -1.9011 1.3923
H -0.3626 -0.2278 1.9230
H -1.0872 -1.3535 -0.8097